# Isomers of C8H10O3, computed (isolated molecules, 298.15 K, from a machine-learned potential, ±0.2 kcal/mol)

isomer	enthalpy above the lowest of these (kcal/mol)
C#CC/C=C\C(=O)OCCO	2.2
C#CC/C=C/C(=O)OCCO	0.0